**Computed bond dissociation enthalpies (isolated molecules, 298.15 K, ±0.02 eV)**

CC(=O)C(C)(C)CC#N

{"bond": "C-C", "radicals_formed": "[CH2]C(C)(C)C(C)=O + [C]#N", "bond_dissociation_enthalpy_ev": 5.286}
{"bond": "C-H", "radicals_formed": "[CH2]C(C)(CC#N)C(C)=O + [H]", "bond_dissociation_enthalpy_ev": 4.416}
{"bond": "C-H", "radicals_formed": "[CH2]C(=O)C(C)(C)CC#N + [H]", "bond_dissociation_enthalpy_ev": 4.204}
{"bond": "C-H", "radicals_formed": "CC(=O)C(C)(C)[CH]C#N + [H]", "bond_dissociation_enthalpy_ev": 4.085}
{"bond": "C-C", "radicals_formed": "[CH3] + CC(C)([C]=O)CC#N", "bond_dissociation_enthalpy_ev": 3.652}
{"bond": "C-C", "radicals_formed": "C[C]=O + C[C](C)CC#N", "bond_dissociation_enthalpy_ev": 3.504}
{"bond": "C-C", "radicals_formed": "C[C](CC#N)C(C)=O + [CH3]", "bond_dissociation_enthalpy_ev": 3.480}
{"bond": "C-C", "radicals_formed": "C[C](C)C(C)=O + [CH2]C#N", "bond_dissociation_enthalpy_ev": 3.125}

CC(=O)C(C)(C)CCN

{"bond": "C-H", "radicals_formed": "[CH2]C(C)(CCN)C(C)=O + [H]", "bond_dissociation_enthalpy_ev": 4.406}
{"bond": "N-H", "radicals_formed": "CC(=O)C(C)(C)CC[NH] + [H]", "bond_dissociation_enthalpy_ev": 4.386}
{"bond": "C-H", "radicals_formed": "CC(=O)C(C)(C)[CH]CN + [H]", "bond_dissociation_enthalpy_ev": 4.368}
{"bond": "C-H", "radicals_formed": "[CH2]C(=O)C(C)(C)CCN + [H]", "bond_dissociation_enthalpy_ev": 4.235}
{"bond": "C-H", "radicals_formed": "CC(=O)C(C)(C)C[CH]N + [H]", "bond_dissociation_enthalpy_ev": 3.963}
{"bond": "C-N", "radicals_formed": "[CH2]CC(C)(C)C(C)=O + [NH2]", "bond_dissociation_enthalpy_ev": 3.763}
{"bond": "C-C", "radicals_formed": "[CH3] + CC(C)([C]=O)CCN", "bond_dissociation_enthalpy_ev": 3.643}
{"bond": "C-C", "radicals_formed": "[CH2]C(C)(C)C(C)=O + [CH2]N", "bond_dissociation_enthalpy_ev": 3.616}
{"bond": "C-C", "radicals_formed": "C[C]=O + C[C](C)CCN", "bond_dissociation_enthalpy_ev": 3.528}
{"bond": "C-C", "radicals_formed": "C[C](C)C(C)=O + [CH2]CN", "bond_dissociation_enthalpy_ev": 3.414}
{"bond": "C-C", "radicals_formed": "C[C](CCN)C(C)=O + [CH3]", "bond_dissociation_enthalpy_ev": 3.396}